# Calculated effects of one substituent (gas phase, 298.15 K, ±0.5 kcal/mol)

## Bond dissociation enthalpy

substituent: molecule | product | bond dissociation enthalpy (kcal/mol)
chloro: ClCCCCCCl | ClC[CH]CCCCl + [H] | 97.9
phenyl: ClCCCCCc1ccccc1 | ClC[CH]CCCc1ccccc1 + [H] | 97.8
methylthio: CSCCCCCCl | CSCCC[CH]CCl + [H] | 97.4
acetyl: CC(=O)CCCCCCl | CC(=O)CCC[CH]CCl + [H] | 98.1
bromo: ClCCCCCBr | ClC[CH]CCCBr + [H] | 97.5
nitro: O=[N+]([O-])CCCCCCl | O=[N+]([O-])CCC[CH]CCl + [H] | 98.0
fluoro: FCCCCCCl | FCCC[CH]CCl + [H] | 98.0
cyclopropyl: ClCCCCCC1CC1 | ClC[CH]CCCC1CC1 + [H] | 97.9
hydroxy: OCCCCCCl | OCCC[CH]CCl + [H] | 97.9
methoxy: COCCCCCCl | COCCC[CH]CCl + [H] | 98.2
acetamido: CC(=O)NCCCCCCl | CC(=O)NCCC[CH]CCl + [H] | 96.8
cyano: N#CCCCCCCl | N#CCCC[CH]CCl + [H] | 98.3
dimethylamino: CN(C)CCCCCCl | CN(C)CCC[CH]CCl + [H] | 97.6
ethynyl: C#CCCCCCCl | C#CCCC[CH]CCl + [H] | 97.8
methoxycarbonyl: COC(=O)CCCCCCl | COC(=O)CCC[CH]CCl + [H] | 98.1
mercapto: SCCCCCCl | SCCC[CH]CCl + [H] | 97.0
benzyl: ClCCCCCCc1ccccc1 | ClC[CH]CCCCc1ccccc1 + [H] | 97.2
ethyl: CCCCCCCCl | CCCCC[CH]CCl + [H] | 98.2
amino: NCCCCCCl | NCCC[CH]CCl + [H] | 97.0
aminomethyl: NCCCCCCCl | NCCCC[CH]CCl + [H] | 97.9

## Oxime formation with NO

substituent: molecule | product | reaction enthalpy (kcal/mol)
isopropyl: CCC(CC=O)C(C)C | CCC(CC=NO)C(C)C + O | -12.6
carbamoyl: CCC(CC=O)C(N)=O | CCC(CC=NO)C(N)=O + O | -11.2
trifluoromethyl: CCC(CC=O)C(F)(F)F | CCC(CC=NO)C(F)(F)F + O | -12.6
silyl: CCC([SiH3])CC=O | CCC([SiH3])CC=NO + O | -12.5
2-furyl: CCC(CC=O)c1ccco1 | CCC(CC=NO)c1ccco1 + O | -12.7
bromo: CCC(Br)CC=O | CCC(Br)CC=NO + O | -13.0
H: CCCCC=O | CCCCC=NO + O | -12.6